Conformers (computed, gas phase, atoms numbered as in the SMILES, hydrogens last, from a machine-learned potential, ±0.004 eV)

N#Cc1cccc2ccc(C(N)=O)cc12

| conformer | shape | energy above the lowest (eV) |
| --- | --- | --- |
| 1 | C9-C10-C11-N12 162°; C10-C11-N12-H21 -174° | 0.000 |
| 2 | C9-C10-C11-N12 22°; C10-C11-N12-H21 22° | 0.069 |

CN(Cc1cnccc1C(F)(F)F)[C@H]1C[C@H]2CCCO[C@H]2C1

| conformer | shape | energy above the lowest (eV) |
| --- | --- | --- |
| 1 | C1-N2-C3-C4 77°; N2-C3-C4-C5 48°; C8-C9-C10-F11 2°; C1-N2-C14-C15 70°; C15 on C16 axial; C22 on C21 equatorial | 0.000 |
| 2 | C1-N2-C3-C4 163°; N2-C3-C4-C5 -38°; C8-C9-C10-F11 -4°; C1-N2-C14-C15 -72°; C15 on C16 axial; C22 on C21 equatorial | 0.027 |
| 3 | C1-N2-C3-C4 -151°; N2-C3-C4-C5 -130°; C8-C9-C10-F11 -24°; C1-N2-C14-C15 165°; C15 on C16 axial; C22 on C21 equatorial | 0.043 |
| 4 | C1-N2-C3-C4 64°; N2-C3-C4-C5 -118°; C8-C9-C10-F11 -143°; C1-N2-C14-C15 178°; C15 on C16 axial; C22 on C21 equatorial | 0.052 |
| 5 | C1-N2-C3-C4 64°; N2-C3-C4-C5 -116°; C8-C9-C10-F11 -142°; C1-N2-C14-C15 67°; C15 on C16 axial; C22 on C21 equatorial | 0.058 |